## Computed effects of one substituent (isolated molecules, 298.15 K, ±0.5 kcal/mol)

### Bond dissociation enthalpy

substituent: molecule | product | bond dissociation enthalpy (kcal/mol)
acetoxy: CC(=O)OCC(C)CC=O | C[C](CC=O)COC(C)=O + [H] | 95.7
carbamoyl: CC(CC=O)CC(N)=O | C[C](CC=O)CC(N)=O + [H] | 96.2
dimethylamino: CC(CC=O)CN(C)C | C[C](CC=O)CN(C)C + [H] | 96.3
acetyl: CC(=O)CC(C)CC=O | C[C](CC=O)CC(C)=O + [H] | 96.4
mercapto: CC(CS)CC=O | C[C](CS)CC=O + [H] | 96.4
H: CC(C)CC=O | C[C](C)CC=O + [H] | 96.6
ethyl: CCCC(C)CC=O | CCC[C](C)CC=O + [H] | 96.7
methyl: CCC(C)CC=O | CC[C](C)CC=O + [H] | 96.8
formyl: CC(CC=O)CC=O | C[C](CC=O)CC=O + [H] | 96.8
hydroxy: CC(CO)CC=O | C[C](CO)CC=O + [H] | 96.9
cyclopropyl: CC(CC=O)CC1CC1 | C[C](CC=O)CC1CC1 + [H] | 97.0
phenyl: CC(CC=O)Cc1ccccc1 | C[C](CC=O)Cc1ccccc1 + [H] | 97.1
amino: CC(CN)CC=O | C[C](CN)CC=O + [H] | 97.1
nitro: CC(CC=O)C[N+](=O)[O-] | C[C](CC=O)C[N+](=O)[O-] + [H] | 97.3
methoxy: COCC(C)CC=O | COC[C](C)CC=O + [H] | 97.3
vinyl: C=CCC(C)CC=O | C=CC[C](C)CC=O + [H] | 97.3
aminomethyl: CC(CC=O)CCN | C[C](CC=O)CCN + [H] | 97.4
fluoro: CC(CF)CC=O | C[C](CF)CC=O + [H] | 97.7
ethynyl: C#CCC(C)CC=O | C#CC[C](C)CC=O + [H] | 97.8
methoxycarbonyl: COC(=O)CC(C)CC=O | COC(=O)C[C](C)CC=O + [H] | 97.9

4-fluorophenyl: N=C(CC(N)=O)OCc1ccc(F)cc1 | N=[C]OCc1ccc(F)cc1 + [CH2]C(N)=O | 91.0
H: COC(=N)CC(N)=O | CO[C]=N + [CH2]C(N)=O | 91.0
propynyl: CC#CCOC(=N)CC(N)=O | CC#CCO[C]=N + [CH2]C(N)=O | 91.5
chloro: N=C(CC(N)=O)OCCl | N=[C]OCCl + [CH2]C(N)=O | 92.0
trifluoromethoxy: N=C(CC(N)=O)OCOC(F)(F)F | N=[C]OCOC(F)(F)F + [CH2]C(N)=O | 92.7
chloromethyl: N=C(CC(N)=O)OCCCl | N=[C]OCCCl + [CH2]C(N)=O | 93.0
acetamido: CC(=O)NCOC(=N)CC(N)=O | CC(=O)NCO[C]=N + [CH2]C(N)=O | 93.7

### Proton affinity

substituent: molecule | product | proton affinity (kcal/mol)
nitro: CSC1CN([N+](=O)[O-])CCO1 | CSC1C[NH+]([N+](=O)[O-])CCO1 | 197.4
trifluoromethyl: CSC1CN(C(F)(F)F)CCO1 | CSC1C[NH+](C(F)(F)F)CCO1 | 201.3
fluoro: CSC1CN(F)CCO1 | CSC1C[NH+](F)CCO1 | 208.4
chloro: CSC1CN(Cl)CCO1 | CSC1C[NH+](Cl)CCO1 | 211.7
mercapto: CSC1CN(S)CCO1 | CSC1C[NH+](S)CCO1 | 212.1
bromo: CSC1CN(Br)CCO1 | CSC1C[NH+](Br)CCO1 | 216.2
acetoxy: CSC1CN(OC(C)=O)CCO1 | CSC1C[NH+](OC(C)=O)CCO1 | 219.4
methoxy: CON1CCOC(SC)C1 | CO[NH+]1CCOC(SC)C1 | 220.1
methylthio: CSC1CN(SC)CCO1 | CSC1C[NH+](SC)CCO1 | 220.2
vinyl: C=CN1CCOC(SC)C1 | C=C[NH+]1CCOC(SC)C1 | 221.7
amino: CSC1CN(N)CCO1 | CSC1C[NH+](N)CCO1 | 223.5
H: CSC1CNCCO1 | CSC1C[NH2+]CCO1 | 223.7
methyl: CSC1CN(C)CCO1 | CSC1C[NH+](C)CCO1 | 224.5
hydroxymethyl: CSC1CN(CO)CCO1 | CSC1C[NH+](CO)CCO1 | 225.8
dimethylamino: CSC1CN(N(C)C)CCO1 | CSC1C[NH+](N(C)C)CCO1 | 226.6
phenyl: CSC1CN(c2ccccc2)CCO1 | CSC1C[NH+](c2ccccc2)CCO1 | 227.5
cyclopropyl: CSC1CN(C2CC2)CCO1 | CSC1C[NH+](C2CC2)CCO1 | 228.6
ethyl: CCN1CCOC(SC)C1 | CC[NH+]1CCOC(SC)C1 | 230.9
isopropyl: CSC1CN(C(C)C)CCO1 | CSC1C[NH+](C(C)C)CCO1 | 233.7
tert-butyl: CSC1CN(C(C)(C)C)CCO1 | CSC1C[NH+](C(C)(C)C)CCO1 | 235.5